Calculated proton affinities (gas phase, 298.15 K, machine-learned potential, ±2 kJ/mol):

COC=CCN:

ion formed: atom; proton affinity (kJ/mol)
COC=CC[NH3+]: N; 948.0

COC=CCOC:

COC=CC[OH+]C: O; 861.2

COC=CCc1ccccc1:

C[OH+]C=CCc1ccccc1: O; 831.3

COC=CN:

COC=C[NH3+]: N; 906.2
C[OH+]C=CN: O; 804.2

COC=CO[N+](=O)[O-]:

C[OH+]C=CO[N+](=O)[O-]: O; 753.1

COC=COc1ccccc1:

C[OH+]C=COc1ccccc1: O; 811.6
COC=C[OH+]c1ccccc1: O; 809.1

COC=CS:

COC=C[SH2+]: S; 811.0
C[OH+]C=CS: O; 782.7

COC=Cc1ccc(C)cc1:

C[OH+]C=Cc1ccc(C)cc1: O; 806.2

COC=Cc1ccc(F)cc1:

C[OH+]C=Cc1ccc(F)cc1: O; 787.0

COC=Cc1ccc([N+](=O)[O-])cc1:

C[OH+]C=Cc1ccc([N+](=O)[O-])cc1: O; 757.6

COC=Cc1ccco1:

C[OH+]C=Cc1ccco1: O; 818.1

COC=Cc1cccs1:

C[OH+]C=Cc1cccs1: O; 794.1